**Calculated reaction enthalpies from bond strengths (gas phase, 298.15 K, bond dissociation enthalpies in kcal/mol, ±0.6 kcal/mol)**

CN(C)c1cccnc1N(C)C + Br -> CN(C)c1ncccc1Br + CNC
Broken: C-N in CN(C)c1cccnc1N(C)C 90.1, Br-H in Br 87.2
Formed: C-Br in CN(C)c1ncccc1Br 76.4, N-H in CNC 93.8
ΔH = 177.3 - 170.2 = 7.1 kcal/mol